Computed electron affinities of radicals (isolated molecules, 298.15 K, from a machine-learned potential, ±0.5 kcal/mol)

radical: anion, electron affinity (kcal/mol)
- COC(=O)C[N]OC(C)=O: COC(=O)C[N-]OC(C)=O, 37.5
- NC(=O)COC(=O)[C](O)S: NC(=O)COC(=O)[C-](O)S, 47.6
- [CH2]C(=O)ONCC(=O)OC: [CH2-]C(=O)ONCC(=O)OC, 48.9
- NC(=O)[CH]OC(=O)C(O)S: NC(=O)[CH-]OC(=O)C(O)S, 49.5
- [CH2]C(=O)Oc1ccc2cccc(F)c2c1: [CH2-]C(=O)Oc1ccc2cccc(F)c2c1, 54.3
- N#C[CH]C(=O)Nc1cccc(C2CC2)c1: N#C[CH-]C(=O)Nc1cccc(C2CC2)c1, 68.0
- [O]c1cccc(C(F)(F)F)c1C(F)c1ccccc1: [O-]c1cccc(C(F)(F)F)c1C(F)c1ccccc1, 72.0
- N#CCC(=O)[N]c1cccc(C2CC2)c1: N#CCC(=O)[N-]c1cccc(C2CC2)c1, 76.8
- NC(=O)COC(=O)C(O)[S]: NC(=O)COC(=O)C(O)[S-], 77.5
- [NH]C(=O)COC(=O)C(O)S: [NH-]C(=O)COC(=O)C(O)S, 81.4
- C=CCC(=O)OP([O])(=O)O: C=CCC(=O)OP(=O)([O-])O, 110.7